# Weakest bonds of unstable molecules, calculated (gas phase, 298.15 K, ±2 kJ/mol)

molecule	weakest bond	bond dissociation enthalpy (kJ/mol)
COOC(C)CCOC(C)=O	O-O	165.1
COOCCC(=O)OC	O-O	164.7
CC(=O)NC(C)O[N+](=O)[O-]	N-O	165.7